**Conformers of CC(C)[C@H]1CC[C@H]2COCS[C@H]2NC1, computed (gas phase, atoms numbered as in the SMILES, hydrogens last, ±0.4 kJ/mol)**

conformer: shape | relative energy (kJ/mol)
- 1: C1-C2-C4-C5 -72°; C6 on C7 equatorial; N13 on C12 axial | 0.00
- 2: C1-C2-C4-C5 -177°; C6 on C7 equatorial; N13 on C12 axial | 2.10
- 3: C1-C2-C4-C5 44° | 7.63
- 4: C1-C2-C4-C5 179° | 7.95
- 5: C1-C2-C4-C5 53° | 11.69